Conformers of C[C@@H](CN)CCC#N, computed (gas phase, atoms numbered as in the SMILES, hydrogens last, ±0.004 eV)

conformer,shape,relative energy (eV)
1,C1-C2-C3-N4 -169°; C2-C3-N4-H15 60°; C1-C2-C5-C6 172°; C2-C5-C6-C7 -54°,0.000
2,C1-C2-C3-N4 -175°; C2-C3-N4-H15 -174°; C1-C2-C5-C6 62°; C2-C5-C6-C7 56°,0.006
3,C1-C2-C3-N4 61°; C2-C3-N4-H15 167°; C1-C2-C5-C6 57°; C2-C5-C6-C7 56°,0.019
4,C1-C2-C3-N4 -177°; C2-C3-N4-H15 -92°; C1-C2-C5-C6 -62°; C2-C5-C6-C7 -77°,0.043
5,C1-C2-C3-N4 -64°; C2-C3-N4-H15 -72°; C1-C2-C5-C6 61°; C2-C5-C6-C7 177°,0.046